# Reaction enthalpies from bond strengths (computed, gas phase, 298.15 K, bond dissociation enthalpies in kJ/mol, from a machine-learned potential, ±2 kJ/mol)

CCC(=O)C=CCBr + Cl -> O=C(C=CCBr)CCl + C; broken C-C in CCC(=O)C=CCBr 352.7, Cl-H in Cl 431.1; formed C-Cl in O=C(C=CCBr)CCl 315.2, C-H in C 438.0; ΔH 783.8 - 753.2 = 30.6 kJ/mol